Calculated conformers (isolated molecules, atoms numbered as in the SMILES, hydrogens last, ±0.4 kJ/mol):

**C=C[C@@H](N/C=C/[N+](=O)[O-])[Si](C)(C)C**

| conformer | shape | ΔE (kJ/mol) |
| --- | --- | --- |
| 1 | C1-C2-C3-N4 -13°; C2-C3-N4-C5 -76°; C3-N4-C5-C6 0°; C5-C6-N7-O8 -180°; C2-C3-Si10-C11 166° | 0.0 |
| 2 | C1-C2-C3-N4 136°; C2-C3-N4-C5 -71°; C3-N4-C5-C6 0°; C5-C6-N7-O8 -1°; C2-C3-Si10-C11 176° | 2.5 |
| 3 | C1-C2-C3-N4 -9°; C2-C3-N4-C5 -75°; C3-N4-C5-C6 167°; C5-C6-N7-O8 0°; C2-C3-Si10-C11 -74° | 6.2 |

**NC(=O)c1ccc(S)cn1**

| conformer | shape | ΔE (kJ/mol) |
| --- | --- | --- |
| 1 | H11-N1-C2-O3 0°; N1-C2-C4-C5 -180°; C6-C7-S8-H15 -180° | 0.0 |
| 2 | H11-N1-C2-O3 0°; N1-C2-C4-C5 180°; C6-C7-S8-H15 1° | 1.0 |

**N#Cc1ccc([C@@H](O)[C@@H](O)CCO)cc1**

| conformer | shape | ΔE (kJ/mol) |
| --- | --- | --- |
| 1 | C5-C6-C7-O8 136°; C6-C7-O8-H19 90°; C6-C7-C9-O10 -73°; C7-C9-O10-H21 171°; C7-C9-C11-C12 173°; hydrogen bond O8-H···O10 2.08 Å; hydrogen bond O10-H···O13 1.96 Å | 0.0 |
| 2 | C5-C6-C7-O8 146°; C6-C7-O8-H19 -55°; C6-C7-C9-O10 57°; C7-C9-O10-H21 164°; C7-C9-C11-C12 171°; hydrogen bond O10-H···O13 1.93 Å | 0.4 |
| 3 | C5-C6-C7-O8 162°; C6-C7-O8-H19 -74°; C6-C7-C9-O10 176°; C7-C9-O10-H21 52°; C7-C9-C11-C12 -167° | 5.0 |
| 4 | C5-C6-C7-O8 -37°; C6-C7-O8-H19 -51°; C6-C7-C9-O10 63°; C7-C9-O10-H21 82°; C7-C9-C11-C12 -57°; hydrogen bond O10-H···O13 1.97 Å | 5.5 |
| 5 | C5-C6-C7-O8 150°; C6-C7-O8-H19 88°; C6-C7-C9-O10 -66°; C7-C9-O10-H21 69°; C7-C9-C11-C12 75°; hydrogen bond O8-H···O10 2.20 Å | 6.9 |

**N#Cc1ccc([C@@H](O)[C@H](O)CCO)cc1**

| conformer | shape | ΔE (kJ/mol) |
| --- | --- | --- |
| 1 | C5-C6-C7-O8 141°; C6-C7-O8-H19 164°; C6-C7-C9-O10 -172°; C7-C9-O10-H21 -169°; C7-C9-C11-C12 -176°; hydrogen bond O8-H···O10 2.08 Å; hydrogen bond O10-H···O13 1.95 Å | 0.0 |
| 2 | C5-C6-C7-O8 138°; C6-C7-O8-H19 -66°; C6-C7-C9-O10 -177°; C7-C9-O10-H21 48°; C7-C9-C11-C12 177°; hydrogen bond O10-H···O8 2.17 Å; hydrogen bond O13-H···O10 1.99 Å | 1.3 |
| 3 | C5-C6-C7-O8 159°; C6-C7-O8-H19 -63°; C6-C7-C9-O10 68°; C7-C9-O10-H21 -167°; C7-C9-C11-C12 -166°; hydrogen bond O10-H···O13 1.95 Å | 5.0 |
| 4 | C5-C6-C7-O8 140°; C6-C7-O8-H19 -65°; C6-C7-C9-O10 -178°; C7-C9-O10-H21 47°; C7-C9-C11-C12 167°; hydrogen bond O10-H···O8 2.18 Å | 6.4 |
| 5 | C5-C6-C7-O8 169°; C6-C7-O8-H19 86°; C6-C7-C9-O10 -69°; C7-C9-O10-H21 72°; C7-C9-C11-C12 -55°; hydrogen bond O8-H···O10 2.21 Å | 9.0 |

**N#CCCOCC1CC1**

| conformer | shape | ΔE (kJ/mol) |
| --- | --- | --- |
| 1 | C2-C3-C4-O5 180°; C3-C4-O5-C6 -179°; C4-O5-C6-C7 178°; O5-C6-C7-C8 83° | 0.0 |
| 2 | C2-C3-C4-O5 -180°; C3-C4-O5-C6 -172°; C4-O5-C6-C7 -67°; O5-C6-C7-C8 92° | 0.6 |
| 3 | C2-C3-C4-O5 -67°; C3-C4-O5-C6 174°; C4-O5-C6-C7 178°; O5-C6-C7-C8 81° | 1.9 |
| 4 | C2-C3-C4-O5 -67°; C3-C4-O5-C6 174°; C4-O5-C6-C7 -178°; O5-C6-C7-C8 -153° | 2.1 |
| 5 | C2-C3-C4-O5 180°; C3-C4-O5-C6 -180°; C4-O5-C6-C7 180°; O5-C6-C7-C8 -36° | 2.6 |

**N#COB(O)c1nnno1**

| conformer | shape | ΔE (kJ/mol) |
| --- | --- | --- |
| 1 | C2-O3-B4-O5 179°; O3-B4-O5-H11 -180°; O3-B4-C6-N7 178° | 0.0 |
| 2 | C2-O3-B4-O5 0°; O3-B4-O5-H11 180°; O3-B4-C6-N7 -1° | 0.9 |